Bonds broken and formed, computed (gas phase, 298.15 K, bond dissociation enthalpies in kcal/mol, from a machine-learned potential, ±0.5 kcal/mol):

CCn1cccc1 + CCl → C + CCn1cccc1Cl: ΔH -3.8 kcal/mol
  broken: H-C in CCn1cccc1 119.6, C-Cl in CCl 83.6
  formed: H-C in C 104.7, C-Cl in CCn1cccc1Cl 102.3